**Enthalpies of isomers (calculated, isolated molecules, 298.15 K)**

**C6H15O2PS (±1.9 kJ/mol)**

{"isomer": "COC(CS)(OC)P(C)C", "enthalpy_above_the_lowest_of_these_kj_per_mol": 77}
{"isomer": "COC(S)(CP(C)C)OC", "enthalpy_above_the_lowest_of_these_kj_per_mol": 52}
{"isomer": "CO[C@](O)(CSC)P(C)C", "enthalpy_above_the_lowest_of_these_kj_per_mol": 21}
{"isomer": "CSC[C@H](O)[C@H](O)P(C)C", "enthalpy_above_the_lowest_of_these_kj_per_mol": 0}

**C10H17NO (±2 kJ/mol)**

{"isomer": "CNC#C[C@@H]1CC[C@@H](OC)CC1", "enthalpy_above_the_lowest_of_these_kj_per_mol": 266}
{"isomer": "C#C[C@H](CO)[C@@H]1CCCCNC1", "enthalpy_above_the_lowest_of_these_kj_per_mol": 253}
{"isomer": "C=CCC/C(=N\\CC(=C)C)OC", "enthalpy_above_the_lowest_of_these_kj_per_mol": 204}
{"isomer": "C=CCCOC(=N)CC1CCC1", "enthalpy_above_the_lowest_of_these_kj_per_mol": 199}
{"isomer": "CC(C)(C)[C@H]1CCC[C@H](C#N)O1", "enthalpy_above_the_lowest_of_these_kj_per_mol": 59}
{"isomer": "CC(C)(C)[C@H]1CCC=C1C(N)=O", "enthalpy_above_the_lowest_of_these_kj_per_mol": 0}

**C4H6BrNO3 (±1.7 kJ/mol)**

{"isomer": "COC(=O)/C(CBr)=N/O", "enthalpy_above_the_lowest_of_these_kj_per_mol": 252}
{"isomer": "CC(=O)OC/C(Br)=N/O", "enthalpy_above_the_lowest_of_these_kj_per_mol": 235}
{"isomer": "CC(=O)O/C(CBr)=N\\O", "enthalpy_above_the_lowest_of_these_kj_per_mol": 230}
{"isomer": "NC(=O)COC(=O)CBr", "enthalpy_above_the_lowest_of_these_kj_per_mol": 38}
{"isomer": "O=C(O)CNC(=O)CBr", "enthalpy_above_the_lowest_of_these_kj_per_mol": 7}
{"isomer": "O=C(O)CC(=O)NCBr", "enthalpy_above_the_lowest_of_these_kj_per_mol": 0}

**C2H5ClOSi (±1 kJ/mol)**

{"isomer": "[SiH3][C@H]1O[C@@H]1Cl", "enthalpy_above_the_lowest_of_these_kj_per_mol": 161}
{"isomer": "O=C(Cl)C[SiH3]", "enthalpy_above_the_lowest_of_these_kj_per_mol": 0}